# Calculated tautomeric equilibria (gas phase, 298.15 K, machine-learned potential, ±0.5 kcal/mol)

tautomer A,tautomer B,ΔH (A to B) (kcal/mol),ΔG (A to B) (kcal/mol)
CC(=O)COCOCOc1ccccc1,C=C(O)COCOCOc1ccccc1,8.7,10.1
CC(=O)COCOCOc1ccccc1,CC(O)=COCOCOc1ccccc1,8.4,8.7
CC(=O)COCOCc1ccccc1,CC(O)=COCOCc1ccccc1,8.4,8.5
CC(=O)COCOCc1ccccc1,C=C(O)COCOCc1ccccc1,11.1,11.3
CC(=O)NCOCOCC#N,C=C(O)NCOCOCC#N,23.8,24.8
CC(=O)NCOCOCC#N,CC(O)=NCOCOCC#N,12.4,12.9
CC(=O)NCOCOCN,CC(O)=NCOCOCN,13.1,13.3
CC(=O)NCOCOCN,C=C(O)NCOCOCN,26.9,28.5
CC(=O)NCOCOC[N+](=O)[O-],C=C(O)NCOCOC=[N+]([O-])O,41.3,42.2
CC(=O)NCOCOC[N+](=O)[O-],CC(=O)NCOCOC=[N+]([O-])O,19.1,18.8
CC(=O)NCOCOC[N+](=O)[O-],CC(O)=NCOCOC[N+](=O)[O-],16.1,16.0
CC(=O)NCOCOC[N+](=O)[O-],C=C(O)NCOCOC[N+](=O)[O-],25.0,25.1
CC(=O)OCOCOCBr,C=C(O)OCOCOCBr,25.0,25.9
CC(=O)OCOCOCC(=O)O,C=C(O)OCOCOCC(=O)O,25.4,25.8
CC(=O)OCOCOCC(=O)O,C=C(O)OCOCOC=C(O)O,52.1,52.1
CC(=O)OCOCOCC(=O)O,CC(=O)OCOCOC=C(O)O,21.4,21.4
CC(=O)OCOCOCS(C)=O,C=C(O)OCOCOCS(C)=O,23.1,23.9